Tautomers, computed (isolated molecules, 298.15 K, from a machine-learned potential, ±0.04 eV)

tautomer A,tautomer B,ΔH (A to B) (eV),ΔG (A to B) (eV)
CN(C(=O)O)c1sc(N=Cc2ncns2)nc1C(O)=CCl,CN(C(=O)O)c1sc(N=Cc2ncns2)nc1C(=O)CCl,-0.232,-0.214
CN(C(=S)Cn1cccn1)c1ccc(C(F)F)cc1,CN(C(S)=Cn1cccn1)c1ccc(C(F)F)cc1,0.541,0.523
CN(C)C#Cc1cnnc(C(O)=NC(F)F)c1,CN(C)C#Cc1cnnc(C(=O)NC(F)F)c1,-0.486,-0.499